## Computed enthalpies of homolysis of C#Cc1cccnc1[N+](=O)[O-] (isolated molecules, 298.15 K, some bonds left out, from a machine-learned potential, ±0.02 eV)

bond  radicals formed                  enthalpy of homolysis (eV)
C-C   [C]#C + O=[N+]([O-])c1[c]cccn1   5.971
C-H   C#Cc1[c]ccnc1[N+](=O)[O-] + [H]  4.958
C-H   C#Cc1c[c]cnc1[N+](=O)[O-] + [H]  4.962
C-H   C#Cc1cc[c]nc1[N+](=O)[O-] + [H]  4.761
C-N   C#Cc1[c]nccc1 + O=[N+][O-]       2.735